Conformers, calculated (isolated molecules, atoms numbered as in the SMILES, hydrogens last, from a machine-learned potential, ±0.004 eV):

CN[C@@]1(/C=N\O)CCS[C@H]1F

| conformer | shape | relative energy (eV) |
| --- | --- | --- |
| 1 | C1-N2-C3-C4 64°; N2-C3-C4-N5 44°; C4-N5-O6-H17 -15°; hydrogen bond O6-H···N2 1.81 Å | 0.000 |
| 2 | C1-N2-C3-C4 -73°; N2-C3-C4-N5 99°; C4-N5-O6-H17 180° | 0.126 |
| 3 | C1-N2-C3-C4 -49°; N2-C3-C4-N5 -51°; C4-N5-O6-H17 -180°; hydrogen bond N2-H···O6 2.29 Å | 0.145 |
| 4 | C1-N2-C3-C4 -163°; N2-C3-C4-N5 -59°; C4-N5-O6-H17 179°; hydrogen bond N2-H···O6 2.20 Å | 0.169 |
| 5 | C1-N2-C3-C4 -55°; N2-C3-C4-N5 95°; C4-N5-O6-H17 180° | 0.207 |

CNC1(/C=N/c2cnoc2OC[C@@H](Cl)C(C)C)CCCC1

| conformer | shape | relative energy (eV) |
| --- | --- | --- |
| 1 | C1-N2-C3-C4 -72°; N2-C3-C4-N5 134°; C4-N5-C6-C7 164°; O9-C10-O11-C12 37°; C10-O11-C12-C13 64° | 0.000 |
| 2 | C1-N2-C3-C4 -69°; N2-C3-C4-N5 -18°; C4-N5-C6-C7 -164°; O9-C10-O11-C12 7°; C10-O11-C12-C13 -179° | 0.013 |
| 3 | C1-N2-C3-C4 62°; N2-C3-C4-N5 -120°; C4-N5-C6-C7 -149°; O9-C10-O11-C12 32°; C10-O11-C12-C13 160° | 0.027 |
| 4 | C1-N2-C3-C4 71°; N2-C3-C4-N5 -136°; C4-N5-C6-C7 -172°; O9-C10-O11-C12 1°; C10-O11-C12-C13 178° | 0.058 |
| 5 | C1-N2-C3-C4 -62°; N2-C3-C4-N5 122°; C4-N5-C6-C7 156°; O9-C10-O11-C12 32°; C10-O11-C12-C13 136° | 0.093 |

CN[C@@]1(C=O)C[C@@H](/C(C)=N/O)C[C@@H]2CCC[C@@H]21

| conformer | shape | relative energy (eV) |
| --- | --- | --- |
| 1 | C1-N2-C3-C4 -62°; N2-C3-C4-O5 -21°; C6-C7-C8-C9 65°; C8-N10-O11-H29 -180° | 0.000 |
| 2 | C1-N2-C3-C4 -68°; N2-C3-C4-O5 -18°; C6-C7-C8-C9 -166°; C8-N10-O11-H29 179° | 0.016 |
| 3 | C1-N2-C3-C4 162°; N2-C3-C4-O5 -23°; C6-C7-C8-C9 -68°; C8-N10-O11-H29 -179°; N2 on C3 equatorial; C4 on C3 axial; C8 on C7 equatorial; C14 on C13 axial; C16 on C17 equatorial | 0.043 |
| 4 | C1-N2-C3-C4 -156°; N2-C3-C4-O5 8°; C6-C7-C8-C9 60°; C8-N10-O11-H29 180°; N2 on C3 equatorial; C4 on C3 axial; C8 on C7 equatorial; C14 on C13 axial; C16 on C17 equatorial | 0.050 |
| 5 | C1-N2-C3-C4 63°; N2-C3-C4-O5 -114°; C6-C7-C8-C9 62°; C8-N10-O11-H29 -180°; N2 on C3 equatorial; C4 on C3 axial; C8 on C7 equatorial; C14 on C13 axial; C16 on C17 equatorial | 0.071 |

CN[C@@]1(C=O)C[C@@H](/C(C)=N\O)C[C@@H]2CCC[C@@H]21

| conformer | shape | relative energy (eV) |
| --- | --- | --- |
| 1 | C1-N2-C3-C4 -61°; N2-C3-C4-O5 124°; C6-C7-C8-C9 111°; C8-N10-O11-H29 -176°; N2 on C3 axial; C4 on C3 equatorial; C8 on C7 axial; C14 on C13 equatorial; C16 on C17 axial | 0.000 |
| 2 | C1-N2-C3-C4 -71°; N2-C3-C4-O5 125°; C6-C7-C8-C9 87°; C8-N10-O11-H29 -179°; N2 on C3 equatorial; C4 on C3 axial; C8 on C7 equatorial; C14 on C13 axial; C16 on C17 equatorial | 0.090 |
| 3 | C1-N2-C3-C4 162°; N2-C3-C4-O5 -26°; C6-C7-C8-C9 32°; C8-N10-O11-H29 178°; N2 on C3 equatorial; C4 on C3 axial; C8 on C7 equatorial; C14 on C13 axial; C16 on C17 equatorial | 0.101 |
| 4 | C1-N2-C3-C4 -161°; N2-C3-C4-O5 -114°; C6-C7-C8-C9 -124°; C8-N10-O11-H29 179°; N2 on C3 equatorial; C4 on C3 axial; C8 on C7 equatorial; C14 on C13 axial; C16 on C17 equatorial | 0.198 |
| 5 | C1-N2-C3-C4 68°; N2-C3-C4-O5 14°; C6-C7-C8-C9 81°; C8-N10-O11-H29 -179° | 0.199 |